A relaxed molecule: calculated positions (pm); atoms in no particular order

14
C6H7F
H 189.7 -209.7 -153.3
H 69.4 71.2 -174.7
C 100.2 -21.0 -126.7
C -196.1 159.6 182.6
C -137.3 64.1 116.1
H 118.5 49.9 74.5
H 176.5 -104.3 -304.5
F -215.2 152.3 316.1
H 112.7 -125.7 58.0
H -234.9 250.7 139.8
H -135.9 -109.3 3.7
C -77.0 -29.1 46.9
C 158.3 -116.6 -198.7
C 71.3 -32.0 20.2

Bonds of each atom but hydrogen, with their lengths:
C3: H2 108.4, C13 133.0, C14 150.1
C4: C5 130.4, F8 135.1, H10 107.9
C5: C4 130.4, C12 130.8
F8: C4 135.1
C12: C5 130.8, H11 108.5, C14 150.7
C13: H1 108.2, C3 133.0, H7 108.1
C14: C3 150.1, H6 109.0, H9 109.2, C12 150.7

Double bonds: C3=C13, C4=C5, C5=C12

SMILES: C=CCC=C=CF

Atoms in the order of the SMILES: C13, C3, C14, C12, C5, C4, F8